Calculated reaction enthalpies from bond strengths (gas phase, 298.15 K, bond dissociation enthalpies in kcal/mol, ±0.5 kcal/mol):

CC(Cl)c1cccs1 + O -> CC(O)Cl + c1ccsc1; broken C-C in CC(Cl)c1cccs1 104.5, O-H in O 118.6; formed C-O in CC(O)Cl 96.3, C-H in c1ccsc1 117.9; ΔH 223.1 - 214.2 = 8.9 kcal/mol